Reaction thermochemistry (calculated, isolated molecules, 298.15 K, ±0.04 eV):

reaction: reaction enthalpy (eV) | ΔG (eV)
- CC(=O)CC(=O)c1cccc(NC(C)=O)c1 + hydrogen ([H][H]) = CC(=O)Nc1cccc(C(=O)CC(C)O)c1: -0.689 | -0.291
- CC(=O)CC(=O)c1cccc(S(C)(=O)=O)c1 + methane (C) = CC(=O)CC=O + Cc1cccc(S(C)(=O)=O)c1: 0.480 | 0.300
- CC(=O)NCC(=O)c1cccc(C#N)c1 + nitric acid (O[N+](=O)[O-]) = CC(=O)NCC(=O)c1ccc([N+](=O)[O-])c(C#N)c1 + water (O): -0.945 | -0.881
- CC(=O)NCC(=O)c1cccc(C(C)(C)C)c1 + chlorine (ClCl) = CC(=O)NCC(=O)c1cc(C(C)(C)C)ccc1Cl + hydrogen chloride (Cl): -1.082 | -1.037